Dissociation curves (computed, isolated molecules, molecules kept rigid in the shapes that they have in contact, zero with the same shapes far apart, ±0.4 kJ/mol)

C[C@@H](Cl)[N+](=O)[O-] and methyl formate, COC=O, Cl···C

| distance (Å) | interaction energy (kJ/mol) |
| --- | --- |
| 3.56 | -17 |
| 3.76 | -24 |
| 3.96 | -25 |
| 4.16 | -24 |
| 4.36 | -22 |
| 4.66 | -18 |
| 4.96 | -14 |
| 5.46 | -9 |
| 5.96 | -6 |
| 6.96 | -3 |
| 7.96 | -2 |
| 9.96 | -1 |

CC(=S)CF and water, O, S···H

| distance (Å) | interaction energy (kJ/mol) |
| --- | --- |
| 2.08 | -11 |
| 2.28 | -19 |
| 2.48 | -21 |
| 2.68 | -20 |
| 2.88 | -18 |
| 3.18 | -14 |
| 3.48 | -10 |
| 3.98 | -6 |
| 4.48 | -4 |
| 5.48 | -1 |
| 6.48 | -1 |
| 8.48 | 0 |

NS(=O)(=O)CS and N-methylacetamide, CNC(C)=O, H···O

| distance (Å) | interaction energy (kJ/mol) |
| --- | --- |
| 1.38 | -20 |
| 1.58 | -58 |
| 1.78 | -66 |
| 1.98 | -62 |
| 2.18 | -54 |
| 2.48 | -41 |
| 2.78 | -30 |
| 3.28 | -18 |
| 3.78 | -12 |
| 4.78 | -6 |
| 5.78 | -3 |
| 7.78 | -1 |

bromoethane, CCBr and acetone, CC(C)=O, Br···C

| distance (Å) | interaction energy (kJ/mol) |
| --- | --- |
| 3.15 | -11 |
| 3.35 | -20 |
| 3.55 | -22 |
| 3.75 | -20 |
| 3.95 | -18 |
| 4.25 | -14 |
| 4.55 | -11 |
| 5.05 | -7 |
| 5.55 | -5 |
| 6.55 | -2 |
| 7.55 | -1 |
| 9.55 | -1 |

hydrogen bromide, Br and butane, CCCC, Br···C

| distance (Å) | interaction energy (kJ/mol) |
| --- | --- |
| 3.65 | -3 |
| 3.85 | -6 |
| 4.05 | -7 |
| 4.25 | -7 |
| 4.45 | -6 |
| 4.75 | -4 |
| 5.05 | -3 |
| 5.55 | -2 |
| 6.05 | -1 |
| 7.05 | 0 |
| 8.05 | 0 |
| 10.05 | 0 |

O=C/C=C/[SiH3] and hydrogen fluoride, F, O···H

| distance (Å) | interaction energy (kJ/mol) |
| --- | --- |
| 1.29 | -6 |
| 1.49 | -36 |
| 1.69 | -42 |
| 1.89 | -39 |
| 2.09 | -33 |
| 2.39 | -24 |
| 2.69 | -18 |
| 3.19 | -10 |
| 3.69 | -6 |
| 4.69 | -3 |
| 5.69 | -1 |
| 7.69 | 0 |